# Computed conformers (isolated molecules, atoms numbered as in the SMILES, hydrogens last, from a machine-learned potential, ±0.004 eV)

## N[C@H]1CC[C@]2(OC(=O)[C@H]3CCC[C@H](Cl)S3)CNCC[C@@H]2N1

conformer,shape,energy above the lowest (eV)
1,H22-N1-C2-C3 73°; C4-C5-O6-C7 56°; C5-O6-C7-O8 1°; O6-C7-C9-C10 75°,0.000
2,H22-N1-C2-C3 71°; C4-C5-O6-C7 -63°; C5-O6-C7-O8 3°; O6-C7-C9-C10 -103°,0.039
3,H22-N1-C2-C3 73°; C4-C5-O6-C7 -63°; C5-O6-C7-O8 3°; O6-C7-C9-C10 71°,0.044
4,H22-N1-C2-C3 -173°; C4-C5-O6-C7 -63°; C5-O6-C7-O8 2°; O6-C7-C9-C10 -72°,0.115
5,H22-N1-C2-C3 -179°; C4-C5-O6-C7 72°; C5-O6-C7-O8 -5°; O6-C7-C9-C10 148°; hydrogen bond N21-H···O8 2.17 Å,0.140

## N[C@H]1CC[C@]2(OC(=O)[C@@H]3CCC[C@@H](Cl)S3)CNCC[C@H]2N1

conformer,shape,energy above the lowest (eV)
1,H22-N1-C2-C3 63°; C4-C5-O6-C7 -62°; C5-O6-C7-O8 -7°; O6-C7-C9-C10 65°; N1 on C2 equatorial; O6 on C5 axial; C16 on C5 equatorial; C19 on C20 equatorial; C4 on C5 equatorial; O6 on C5 axial; N21 on C20 equatorial; C7 on C9 axial; Cl14 on C13 equatorial,0.000
2,H22-N1-C2-C3 -69°; C4-C5-O6-C7 -72°; C5-O6-C7-O8 9°; O6-C7-C9-C10 166°; N1 on C2 equatorial; O6 on C5 axial; C16 on C5 equatorial; C19 on C20 equatorial; C4 on C5 equatorial; O6 on C5 axial; N21 on C20 equatorial; C7 on C9 axial; Cl14 on C13 equatorial,0.101
3,H22-N1-C2-C3 -54°; C4-C5-O6-C7 -72°; C5-O6-C7-O8 9°; O6-C7-C9-C10 156°,0.318
4,H22-N1-C2-C3 -174°; C4-C5-O6-C7 -64°; C5-O6-C7-O8 5°; O6-C7-C9-C10 -141°,0.331
5,H22-N1-C2-C3 58°; C4-C5-O6-C7 -58°; C5-O6-C7-O8 -3°; O6-C7-C9-C10 -81°,0.343

## CC(C)[C@H](NN)N(C)c1nnc(C(=O)O)n1C(=O)O[C@H]1CCNC1

conformer,shape,energy above the lowest (eV)
1,C1-C2-C4-N5 177°; C2-C4-N5-N6 169°; C4-N5-N6-H34 -25°; C2-C4-N7-C8 60°; C4-N7-C9-N10 -18°; hydrogen bond O15-H···N11 2.17 Å,0.000
2,C1-C2-C4-N5 -62°; C2-C4-N5-N6 171°; C4-N5-N6-H34 -21°; C2-C4-N7-C8 66°; C4-N7-C9-N10 -21°,0.126
3,C1-C2-C4-N5 -71°; C2-C4-N5-N6 164°; C4-N5-N6-H34 147°; C2-C4-N7-C8 65°; C4-N7-C9-N10 -135°; hydrogen bond O15-H···N11 2.10 Å,0.164
4,C1-C2-C4-N5 -71°; C2-C4-N5-N6 175°; C4-N5-N6-H34 -157°; C2-C4-N7-C8 -94°; C4-N7-C9-N10 -19°,0.292

## CC(C)[C@H](NN)N(C)c1nnc(C(=O)O)n1C(=O)O[C@@H]1CCNC1

conformer,shape,energy above the lowest (eV)
1,C1-C2-C4-N5 57°; C2-C4-N5-N6 164°; C4-N5-N6-H34 93°; C2-C4-N7-C8 78°; C4-N7-C9-N10 -12°; hydrogen bond O15-H···N11 2.07 Å,0.000
2,C1-C2-C4-N5 -92°; C2-C4-N5-N6 172°; C4-N5-N6-H34 88°; C2-C4-N7-C8 66°; C4-N7-C9-N10 -128°; hydrogen bond O15-H···N11 2.08 Å,0.089
3,C1-C2-C4-N5 55°; C2-C4-N5-N6 164°; C4-N5-N6-H34 93°; C2-C4-N7-C8 77°; C4-N7-C9-N10 -12°,0.135
4,C1-C2-C4-N5 -179°; C2-C4-N5-N6 -176°; C4-N5-N6-H34 90°; C2-C4-N7-C8 -123°; C4-N7-C9-N10 22°; hydrogen bond N5-H···N10 2.23 Å,0.146
5,C1-C2-C4-N5 -178°; C2-C4-N5-N6 89°; C4-N5-N6-H34 -157°; C2-C4-N7-C8 46°; C4-N7-C9-N10 129°,0.147

## N#CC[C@H](NO)C(=O)O

conformer,shape,energy above the lowest (eV)
1,C2-C3-C4-N5 -60°; C3-C4-N5-O6 -72°; C4-N5-O6-H14 126°; C3-C4-C7-O8 -9°; C4-C7-O9-H15 -179°,0.000
2,C2-C3-C4-N5 -59°; C3-C4-N5-O6 -48°; C4-N5-O6-H14 -129°; C3-C4-C7-O8 -24°; C4-C7-O9-H15 -5°,0.004
3,C2-C3-C4-N5 -60°; C3-C4-N5-O6 -52°; C4-N5-O6-H14 -101°; C3-C4-C7-O8 120°; C4-C7-O9-H15 180°,0.012
4,C2-C3-C4-N5 -63°; C3-C4-N5-O6 172°; C4-N5-O6-H14 103°; C3-C4-C7-O8 116°; C4-C7-O9-H15 -179°,0.041
5,C2-C3-C4-N5 65°; C3-C4-N5-O6 174°; C4-N5-O6-H14 66°; C3-C4-C7-O8 125°; C4-C7-O9-H15 -180°; hydrogen bond O6-H···O8 2.09 Å,0.055

## C=C[C@H]1C(=O)NC(=O)[C@H]1C=O

conformer,shape,energy above the lowest (eV)
1,C1-C2-C3-C4 0°; C7-C9-C10-O11 -153°,0.000
2,C1-C2-C3-C4 124°; C7-C9-C10-O11 28°,0.006
3,C1-C2-C3-C4 123°; C7-C9-C10-O11 -139°,0.007
4,C1-C2-C3-C4 -90°; C7-C9-C10-O11 168°,0.042
5,C1-C2-C3-C4 -15°; C7-C9-C10-O11 19°,0.046